Conformers, computed (gas phase, atoms numbered as in the SMILES, hydrogens last, from a machine-learned potential, ±0.4 kJ/mol)

OCC[C@@H]1CC[C@H](S)N[C@H](Oc2nnon2)C1

{"conformer": "1", "shape": "H18-O1-C2-C3 -176°; O1-C2-C3-C4 -56°; C2-C3-C4-C5 -55°; C6-C7-S8-H29 -60°; N9-C10-O11-C12 157°", "energy_above_the_lowest_kj_per_mol": 0.00}
{"conformer": "2", "shape": "H18-O1-C2-C3 -177°; O1-C2-C3-C4 -58°; C2-C3-C4-C5 -66°; C6-C7-S8-H29 178°; N9-C10-O11-C12 76°", "energy_above_the_lowest_kj_per_mol": 3.72}
{"conformer": "3", "shape": "H18-O1-C2-C3 -180°; O1-C2-C3-C4 -177°; C2-C3-C4-C5 62°; C6-C7-S8-H29 -57°; N9-C10-O11-C12 158°", "energy_above_the_lowest_kj_per_mol": 4.43}
{"conformer": "4", "shape": "H18-O1-C2-C3 -67°; O1-C2-C3-C4 -74°; C2-C3-C4-C5 -171°; C6-C7-S8-H29 78°; N9-C10-O11-C12 77°", "energy_above_the_lowest_kj_per_mol": 5.84}
{"conformer": "5", "shape": "H18-O1-C2-C3 178°; O1-C2-C3-C4 55°; C2-C3-C4-C5 -179°; C6-C7-S8-H29 77°; N9-C10-O11-C12 165°", "energy_above_the_lowest_kj_per_mol": 7.31}

C=C[C@@H](S/C=C\c1ccncc1)C(=O)O

{"conformer": "1", "shape": "C1-C2-C3-S4 110°; C2-C3-S4-C5 64°; C3-S4-C5-C6 -177°; C5-C6-C7-C8 -172°; C2-C3-C13-O14 -34°", "energy_above_the_lowest_kj_per_mol": 0.00}
{"conformer": "2", "shape": "C1-C2-C3-S4 111°; C2-C3-S4-C5 66°; C3-S4-C5-C6 175°; C5-C6-C7-C8 19°; C2-C3-C13-O14 -34°", "energy_above_the_lowest_kj_per_mol": 0.29}
{"conformer": "3", "shape": "C1-C2-C3-S4 115°; C2-C3-S4-C5 -174°; C3-S4-C5-C6 169°; C5-C6-C7-C8 19°; C2-C3-C13-O14 143°", "energy_above_the_lowest_kj_per_mol": 0.70}
{"conformer": "4", "shape": "C1-C2-C3-S4 114°; C2-C3-S4-C5 -177°; C3-S4-C5-C6 -166°; C5-C6-C7-C8 -25°; C2-C3-C13-O14 142°", "energy_above_the_lowest_kj_per_mol": 0.71}
{"conformer": "5", "shape": "C1-C2-C3-S4 111°; C2-C3-S4-C5 -170°; C3-S4-C5-C6 -168°; C5-C6-C7-C8 -21°; C2-C3-C13-O14 -31°", "energy_above_the_lowest_kj_per_mol": 3.50}

CCOc1nscc1OC(=O)c1cnc([N+](=O)[O-])nc1

{"conformer": "1", "shape": "C1-C2-O3-C4 179°; C2-O3-C4-N5 0°; C7-C8-O9-C10 -4°; C8-O9-C10-O11 1°; O9-C10-C12-C13 179°", "energy_above_the_lowest_kj_per_mol": 0.00}
{"conformer": "2", "shape": "C1-C2-O3-C4 -178°; C2-O3-C4-N5 -2°; C7-C8-O9-C10 116°; C8-O9-C10-O11 -7°; O9-C10-C12-C13 179°", "energy_above_the_lowest_kj_per_mol": 2.03}
{"conformer": "3", "shape": "C1-C2-O3-C4 79°; C2-O3-C4-N5 7°; C7-C8-O9-C10 -115°; C8-O9-C10-O11 7°; O9-C10-C12-C13 5°", "energy_above_the_lowest_kj_per_mol": 3.32}
{"conformer": "4", "shape": "C1-C2-O3-C4 80°; C2-O3-C4-N5 7°; C7-C8-O9-C10 -114°; C8-O9-C10-O11 7°; O9-C10-C12-C13 -174°", "energy_above_the_lowest_kj_per_mol": 3.35}

OC/C=N/CCO

{"conformer": "1", "shape": "H8-O1-C2-C3 4°; O1-C2-C3-N4 -2°; C3-N4-C5-C6 -119°; N4-C5-C6-O7 63°; C5-C6-O7-H16 -66°; hydrogen bond O1-H···N4 2.04 Å", "energy_above_the_lowest_kj_per_mol": 0.00}
{"conformer": "2", "shape": "H8-O1-C2-C3 3°; O1-C2-C3-N4 0°; C3-N4-C5-C6 -127°; N4-C5-C6-O7 -61°; C5-C6-O7-H16 52°; hydrogen bond O1-H···N4 2.06 Å", "energy_above_the_lowest_kj_per_mol": 1.69}
{"conformer": "3", "shape": "H8-O1-C2-C3 0°; O1-C2-C3-N4 0°; C3-N4-C5-C6 104°; N4-C5-C6-O7 -70°; C5-C6-O7-H16 164°; hydrogen bond O1-H···N4 2.03 Å", "energy_above_the_lowest_kj_per_mol": 4.66}
{"conformer": "4", "shape": "H8-O1-C2-C3 -1°; O1-C2-C3-N4 1°; C3-N4-C5-C6 120°; N4-C5-C6-O7 180°; C5-C6-O7-H16 -71°; hydrogen bond O1-H···N4 2.04 Å", "energy_above_the_lowest_kj_per_mol": 8.68}